## Computed conformers (gas phase, atoms numbered as in the SMILES, hydrogens last, machine-learned potential, ±0.004 eV)

### CO/C(CC(F)(F)F)=N/CB(O)O

conformer: shape | relative energy (eV)
1: C1-O2-C3-C4 178°; O2-C3-C4-C5 -84°; C3-C4-C5-F6 62°; C3-N9-C10-B11 -175°; N9-C10-B11-O12 180°; hydrogen bond O13-H···N9 2.13 Å | 0.000
2: C1-O2-C3-C4 -178°; O2-C3-C4-C5 94°; C3-C4-C5-F6 -58°; C3-N9-C10-B11 -145°; N9-C10-B11-O12 -7°; hydrogen bond O12-H···N9 2.16 Å | 0.112
3: C1-O2-C3-C4 178°; O2-C3-C4-C5 -88°; C3-C4-C5-F6 59°; C3-N9-C10-B11 -149°; N9-C10-B11-O12 -6°; hydrogen bond O12-H···N9 2.16 Å | 0.117
4: C1-O2-C3-C4 -180°; O2-C3-C4-C5 -8°; C3-C4-C5-F6 -177°; C3-N9-C10-B11 174°; N9-C10-B11-O12 -179°; hydrogen bond O13-H···N9 2.13 Å | 0.177

### CO/C(CC(F)(F)F)=N\CB(O)O

1: C1-O2-C3-C4 -15°; O2-C3-C4-C5 -87°; C3-C4-C5-F6 59°; C3-N9-C10-B11 -180°; N9-C10-B11-O12 179°; hydrogen bond O13-H···N9 2.15 Å | 0.000
2: C1-O2-C3-C4 -21°; O2-C3-C4-C5 -84°; C3-C4-C5-F6 -180°; C3-N9-C10-B11 100°; N9-C10-B11-O12 -175° | 0.003
3: C1-O2-C3-C4 -31°; O2-C3-C4-C5 -76°; C3-C4-C5-F6 -60°; C3-N9-C10-B11 79°; N9-C10-B11-O12 128° | 0.057

### O/N=C\[C@H]1Cc2cnc(N[C@H]3CCSc4nnncc43)nc2C1

1: H24-O1-N2-C3 -175°; N2-C3-C4-C5 -71°; N8-C9-N10-C11 143°; C9-N10-C11-C12 175°; hydrogen bond O1-H···N18 2.17 Å | 0.000
2: H24-O1-N2-C3 178°; N2-C3-C4-C5 80°; N8-C9-N10-C11 -11°; C9-N10-C11-C12 87° | 0.042
3: H24-O1-N2-C3 -178°; N2-C3-C4-C5 161°; N8-C9-N10-C11 170°; C9-N10-C11-C12 83° | 0.048
4: H24-O1-N2-C3 -179°; N2-C3-C4-C5 131°; N8-C9-N10-C11 -11°; C9-N10-C11-C12 85° | 0.054
5: H24-O1-N2-C3 179°; N2-C3-C4-C5 117°; N8-C9-N10-C11 -17°; C9-N10-C11-C12 157° | 0.065

### O/N=C\[C@H]1Cc2cnc(N[C@@H]3CCSc4nnncc43)nc2C1

1: H24-O1-N2-C3 -179°; N2-C3-C4-C5 159°; N8-C9-N10-C11 5°; C9-N10-C11-C12 -80° | 0.000
2: H24-O1-N2-C3 -178°; N2-C3-C4-C5 163°; N8-C9-N10-C11 166°; C9-N10-C11-C12 -76° | 0.001
3: H24-O1-N2-C3 -179°; N2-C3-C4-C5 159°; N8-C9-N10-C11 -8°; C9-N10-C11-C12 -73° | 0.002
4: H24-O1-N2-C3 -179°; N2-C3-C4-C5 168°; N8-C9-N10-C11 -175°; C9-N10-C11-C12 -81° | 0.006
5: H24-O1-N2-C3 178°; N2-C3-C4-C5 78°; N8-C9-N10-C11 -172°; C9-N10-C11-C12 64° | 0.028

### C#CC[C@H](C(=O)O)[C@@H]1CO1

1: C2-C3-C4-C5 -178°; C3-C4-C5-O6 -58°; C4-C5-O7-H15 179°; C3-C4-C8-C9 -96° | 0.000
2: C2-C3-C4-C5 48°; C3-C4-C5-O6 -127°; C4-C5-O7-H15 -179°; C3-C4-C8-C9 18° | 0.010
3: C2-C3-C4-C5 -175°; C3-C4-C5-O6 97°; C4-C5-O7-H15 179°; C3-C4-C8-C9 -99° | 0.022
4: C2-C3-C4-C5 62°; C3-C4-C5-O6 -116°; C4-C5-O7-H15 -179°; C3-C4-C8-C9 -85° | 0.025
5: C2-C3-C4-C5 -172°; C3-C4-C5-O6 -14°; C4-C5-O7-H15 -179°; C3-C4-C8-C9 149° | 0.030

### FC(F)CC[C@H](Cl)c1ccccc1

1: F1-C2-C4-C5 60°; C2-C4-C5-C6 -179°; C4-C5-C6-Cl7 -62°; C5-C6-C8-C9 60° | 0.000
2: F1-C2-C4-C5 58°; C2-C4-C5-C6 179°; C4-C5-C6-Cl7 -178°; C5-C6-C8-C9 58° | 0.003
3: F1-C2-C4-C5 -55°; C2-C4-C5-C6 -54°; C4-C5-C6-Cl7 -55°; C5-C6-C8-C9 -113° | 0.004
4: F1-C2-C4-C5 -67°; C2-C4-C5-C6 75°; C4-C5-C6-Cl7 -178°; C5-C6-C8-C9 -114° | 0.008
5: F1-C2-C4-C5 -57°; C2-C4-C5-C6 -84°; C4-C5-C6-Cl7 -175°; C5-C6-C8-C9 -114° | 0.017